# Geometry and vibrations (calculated, isolated molecules, Å, at the energy minimum)

## NC(=O)c1ccc2ccc(C(N)=O)nc2c1, C11H9N3O2

25
NC(=O)c1ccc2ccc(C(N)=O)nc2c1 C11H9N3O2
C 1.91 -2.29 -2.16
O -2.94 2.03 3.19
H 0.68 3.42 0.27
O 3.02 -2.35 -2.64
C -2.54 1.04 2.60
C 1.70 1.31 -1.12
N -1.04 0.02 1.01
C -1.42 1.13 1.60
C -0.02 0.09 0.11
C 2.09 0.15 -1.73
C 1.42 -1.07 -1.45
H -3.79 -0.34 3.42
H 0.06 -3.20 -2.09
N -3.05 -0.20 2.76
H -2.64 -0.96 2.25
H 1.33 -4.12 -2.78
H 2.91 0.12 -2.44
N 1.04 -3.35 -2.21
C 0.39 -1.09 -0.54
H -0.12 -2.01 -0.27
H 2.21 2.24 -1.34
H -1.21 3.24 1.91
C -0.83 2.39 1.37
C 0.64 1.31 -0.19
C 0.20 2.48 0.48

Frequencies (harmonic, cm-1): 49, 51, 88, 101, 118, 202, 231, 248, 281, 302, 354, 361, 369, 406, 460, 484, 505, 526, 560, 588, 596, 629, 635, 661, 685, 733, 760, 772, 792, 811, 848, 886, 921, 961, 969, 997, 1010, 1093, 1099, 1114, 1141, 1160, 1185, 1215, 1277, 1308, 1363, 1391, 1401, 1421, 1456, 1488, 1549, 1598, 1607, 1628, 1644, 1670, 1759, 1766, 3184, 3187, 3196, 3218, 3230, 3600, 3601, 3733, 3749
Zero-point energy: 118.6 kcal/mol
Entropy at 298.15 K (vibrations below 60 cm^-1 counted as 60): 481.2 J/(mol K)
Rotational constants (GHz): 1.296, 0.277, 0.230

## NCNc1nn[nH]n1, C2H6N6

14
NCNc1nn[nH]n1 C2H6N6
N 2.02 0.85 0.62
N -1.61 -1.46 -0.56
H -1.12 -2.34 -0.68
H -1.77 0.11 0.75
H -1.60 -1.48 1.51
C 0.80 0.37 0.25
H 1.26 2.50 -1.84
N 0.18 -0.66 0.90
H 0.54 -0.81 1.83
N 2.30 1.80 -0.24
C -1.25 -0.85 0.69
N 0.31 0.98 -0.82
H -1.35 -0.86 -1.33
N 1.29 1.85 -1.07

Frequencies (harmonic, cm-1): 78, 109, 192, 317, 367, 402, 448, 524, 596, 715, 750, 777, 881, 946, 1003, 1051, 1074, 1148, 1164, 1178, 1242, 1286, 1336, 1405, 1412, 1455, 1499, 1544, 1625, 1676, 3049, 3120, 3515, 3601, 3632, 3675
Zero-point energy: 69.7 kcal/mol
Entropy at 298.15 K (vibrations below 60 cm^-1 counted as 60): 352.7 J/(mol K)
Rotational constants (GHz): 5.786, 1.410, 1.186

## CC#CCC(=O)O, C5H6O2

13
CC#CCC(=O)O C5H6O2
O -0.62 -2.04 0.89
O 1.14 -2.09 2.28
C -1.19 1.69 -2.06
H 0.71 -2.92 2.51
H 1.05 0.42 1.78
C 0.21 0.46 -0.15
H -2.06 1.09 -2.33
H -1.54 2.66 -1.72
C 0.97 -0.21 0.89
H -0.59 1.83 -2.95
C -0.42 1.02 -1.02
C 0.37 -1.53 1.32
H 1.99 -0.40 0.57

Frequencies (harmonic, cm-1): 14, 40, 85, 190, 261, 361, 372, 442, 516, 634, 647, 802, 882, 957, 1057, 1060, 1152, 1180, 1240, 1314, 1411, 1421, 1456, 1492, 1493, 1837, 2336, 3051, 3057, 3095, 3126, 3128, 3780
Zero-point energy: 62.7 kcal/mol
Entropy at 298.15 K (vibrations below 60 cm^-1 counted as 60): 373.6 J/(mol K)
Rotational constants (GHz): 8.871, 1.162, 1.041

## CC(=O)NC[C@H](O)CC(=O)O, C6H11NO4

22
CC(=O)NC[C@H](O)CC(=O)O C6H11NO4
O -0.33 0.38 2.07
H -0.95 0.97 -1.07
H -2.82 -0.54 0.60
N -0.51 0.07 -1.08
H 1.11 -0.95 -1.86
H 1.23 0.81 -1.91
H 0.29 -0.37 1.96
C 1.57 1.21 0.83
H 1.84 2.09 0.26
H 2.79 -0.11 -0.32
H 0.84 -1.76 0.30
C 0.92 -0.03 -1.30
H 2.23 1.13 1.69
C -2.70 -0.76 -0.46
C 0.15 1.40 1.35
O -0.73 -2.11 -0.56
H -3.09 0.08 -1.03
O 1.45 -1.19 0.79
C -1.25 -1.01 -0.71
O -0.50 2.39 1.14
C 1.74 -0.05 -0.02
H -3.26 -1.66 -0.69

Frequencies (harmonic, cm-1): 43, 64, 84, 99, 122, 200, 239, 265, 280, 360, 388, 428, 491, 501, 582, 607, 630, 643, 695, 794, 823, 837, 871, 911, 958, 998, 1010, 1044, 1066, 1125, 1135, 1226, 1275, 1291, 1304, 1315, 1359, 1389, 1404, 1413, 1446, 1468, 1478, 1479, 1490, 1495, 1570, 1712, 1823, 3026, 3057, 3064, 3069, 3122, 3133, 3136, 3169, 3518, 3558, 3638
Zero-point energy: 114.0 kcal/mol
Entropy at 298.15 K (vibrations below 60 cm^-1 counted as 60): 441.3 J/(mol K)
Rotational constants (GHz): 1.441, 1.018, 0.810

## O=C(O)[C@H](Br)Cc1ccc([N+](=O)[O-])cc1, C9H8BrNO4

23
O=C(O)[C@H](Br)Cc1ccc([N+](=O)[O-])cc1 C9H8BrNO4
Br -4.35 -0.17 -0.79
N 3.74 0.83 0.85
C 0.75 -0.79 -0.68
C 2.03 -0.62 -0.16
C -2.30 -1.51 0.53
C 2.39 0.64 0.30
C -0.14 0.28 -0.74
C 0.26 1.53 -0.27
H -2.54 -2.38 2.16
O -1.86 -2.48 -0.03
H 1.85 2.68 0.62
C 1.53 1.72 0.26
H -0.43 2.36 -0.32
O 4.48 -0.14 0.89
H -1.86 0.98 -1.81
H 2.74 -1.43 -0.11
H 0.45 -1.76 -1.04
O 4.04 1.95 1.24
C -2.51 -0.16 -0.13
H -1.58 -0.76 -1.95
H -2.48 0.62 0.62
O -2.66 -1.49 1.82
C -1.54 0.09 -1.27

Frequencies (harmonic, cm-1): 27, 36, 47, 59, 72, 128, 154, 172, 208, 262, 300, 368, 395, 419, 456, 529, 536, 556, 620, 640, 641, 676, 711, 764, 798, 824, 840, 855, 872, 887, 986, 991, 1001, 1036, 1086, 1121, 1134, 1154, 1185, 1199, 1226, 1232, 1312, 1335, 1345, 1356, 1386, 1429, 1450, 1486, 1535, 1586, 1650, 1655, 1817, 3074, 3126, 3140, 3180, 3203, 3234, 3235, 3768
Zero-point energy: 103.7 kcal/mol
Entropy at 298.15 K (vibrations below 60 cm^-1 counted as 60): 505.2 J/(mol K)
Rotational constants (GHz): 1.237, 0.177, 0.167